Computed vibrations of C=C(CO/C=C\C)[C@H]1CO1, C8H12O2 (isolated molecules, harmonic):

Vibrational wavenumbers, cm⁻¹: 35, 44, 72, 103, 131, 162, 228, 246, 313, 366, 390, 474, 516, 631, 690, 747, 762, 777, 881, 915, 934, 940, 946, 968, 978, 1037, 1054, 1061, 1100, 1120, 1150, 1159, 1173, 1255, 1281, 1290, 1311, 1383, 1399, 1435, 1442, 1457, 1495, 1499, 1503, 1526, 1706, 1726, 3030, 3035, 3091, 3099, 3113, 3125, 3135, 3148, 3150, 3191, 3215, 3247
Zero-point energy: 486.8 kJ/mol
Entropy at 298.15 K (vibrations below 60 cm^-1 counted as 60): 434.8 J/(mol K)
Rotational constants (GHz): 1.859, 1.003, 0.766